Heats of reaction (computed, gas phase, 298.15 K, machine-learned potential, ±0.6 kcal/mol)

reaction: type; ΔH (kcal/mol); ΔG (kcal/mol)
- C=COC(C)C=C + ethane, CC → C=COC(C=C)CC + methane, C: reverse of the exchange of groups with methane; -2.8; -2.0
- C=COC(CC)CCO → C=COC(C=C)CC + water, O: reverse of the addition of water to the C=C bond; 9.3; -2.3
- C=COC(CC)C(C)Cl → C=COC(C=C)CC + hydrogen chloride, Cl: reverse of the addition of hydrogen chloride to the C=C bond; 17.7; 6.6
- C=CC(CC)OCCBr → C=COC(C=C)CC + hydrogen bromide, Br: reverse of the addition of hydrogen bromide to the C=C bond; 13.5; 3.6
- C=CC(CCl)OC(C)Br → C=COC(C=C)CCl + hydrogen bromide, Br: reverse of the addition of hydrogen bromide to the C=C bond; 20.4; 9.8
- C=COC(CCl)CCO → C=COC(C=C)CCl + water, O: reverse of the addition of water to the C=C bond; 10.2; -0.6
- C=CC(CCl)OCC → C=COC(C=C)CCl + hydrogen, [H][H]: reverse of the hydrogenation of the C=C bond; 28.1; 20.5
- C=CCOC=C + chloroethane, CCCl → C=COC(C=C)CCl + methane, C: reverse of the exchange of groups with methane; -4.1; -1.8
- C=COC(CF)C1CC=CCC1 → C=COC(C=C)CF + 1,3-butadiene, C=CC=C: reverse of the Diels-Alder reaction with 1,3-butadiene; 39.7; 25.0
- ethylene, C=C + C=COC(C)CF → C=COC(C=C)CF + methane, C: reverse of the exchange of groups with methane; -3.9; -2.9
- C=COC(CF)CCO → C=COC(C=C)CF + water, O: reverse of the addition of water to the C=C bond; 9.8; -1.5
- C=COC(C)C=C + fluoromethane, CF → C=COC(C=C)CF + methane, C: reverse of the exchange of groups with methane; -4.2; -2.8
- C=COC(COC)C1CC=CCC1 → C=COC(C=C)COC + 1,3-butadiene, C=CC=C: reverse of the Diels-Alder reaction with 1,3-butadiene; 39.5; 24.3
- C=COC(C)C=C + dimethyl ether, COC → C=COC(C=C)COC + methane, C: reverse of the exchange of groups with methane; -4.1; -2.6
- C=COC(COC)C(C)O → C=COC(C=C)COC + water, O: reverse of the addition of water to the C=C bond; 12.5; 0.6
- C=COC(COC)C(C)Cl → C=COC(C=C)COC + hydrogen chloride, Cl: reverse of the addition of hydrogen chloride to the C=C bond; 16.8; 6.7